# Vibrations (calculated, gas phase, harmonic)

## CS[C@@H](Cl)O[C@@H]1CC[C@H](C(C)(C)CC[C@H]2CCCCNC2)C1, C18H34ClNOS

Harmonic vibrations (cm^-1): 7, 15, 19, 26, 45, 52, 82, 95, 108, 118, 141, 144, 154, 168, 182, 190, 217, 231, 261, 266, 271, 286, 301, 302, 317, 333, 353, 379, 392, 412, 426, 449, 480, 493, 512, 518, 550, 575, 583, 629, 684, 717, 734, 745, 762, 781, 791, 818, 835, 858, 871, 884, 919, 936, 945, 949, 954, 967, 969, 981, 987, 990, 997, 1008, 1020, 1025, 1045, 1058, 1061, 1072, 1090, 1098, 1114, 1121, 1140, 1150, 1169, 1179, 1199, 1207, 1217, 1223, 1230, 1237, 1260, 1262, 1267, 1275, 1280, 1295, 1308, 1317, 1333, 1336, 1343, 1348, 1352, 1353, 1357, 1370, 1370, 1375, 1380, 1387, 1397, 1400, 1403, 1405, 1416, 1418, 1424, 1473, 1479, 1482, 1487, 1490, 1490, 1492, 1493, 1494, 1496, 1501, 1503, 1506, 1512, 1515, 1518, 1519, 2995, 3006, 3010, 3011, 3019, 3021, 3026, 3027, 3031, 3032, 3040, 3045, 3046, 3048, 3050, 3055, 3058, 3061, 3065, 3067, 3070, 3072, 3079, 3099, 3102, 3105, 3107, 3109, 3114, 3119, 3125, 3140, 3153, 3530
Zero-point energy: 13.721 eV
Entropy at 298.15 K (vibrations below 60 cm^-1 counted as 60): 698.9 J/(mol K)
Rotational constants (GHz): 0.450, 0.078, 0.077

## CS[C@@H](Cl)O[C@H]1CC[C@@H](C(C)(C)CC[C@@H]2CCCCNC2)C1, C18H34ClNOS

Harmonic vibrations (cm^-1): 6, 14, 19, 38, 48, 63, 70, 89, 94, 110, 135, 154, 156, 166, 176, 212, 218, 235, 249, 264, 279, 284, 309, 323, 346, 356, 360, 378, 384, 402, 422, 444, 463, 474, 484, 549, 553, 602, 647, 671, 715, 730, 741, 760, 771, 784, 808, 829, 839, 861, 866, 877, 883, 917, 943, 947, 962, 964, 970, 983, 985, 990, 994, 1002, 1013, 1031, 1041, 1044, 1057, 1067, 1079, 1096, 1109, 1124, 1134, 1144, 1170, 1189, 1198, 1208, 1215, 1231, 1239, 1247, 1248, 1262, 1266, 1276, 1292, 1293, 1312, 1317, 1326, 1332, 1336, 1347, 1354, 1357, 1360, 1362, 1369, 1381, 1386, 1391, 1398, 1399, 1401, 1405, 1412, 1425, 1431, 1470, 1478, 1479, 1482, 1483, 1486, 1488, 1490, 1494, 1500, 1502, 1504, 1506, 1508, 1512, 1513, 1519, 2941, 2960, 2996, 3000, 3009, 3017, 3026, 3026, 3033, 3040, 3044, 3047, 3053, 3058, 3061, 3061, 3064, 3065, 3071, 3076, 3078, 3084, 3089, 3098, 3100, 3106, 3111, 3112, 3115, 3116, 3120, 3154, 3162, 3560
Zero-point energy: 13.732 eV
Entropy at 298.15 K (vibrations below 60 cm^-1 counted as 60): 698.4 J/(mol K)
Rotational constants (GHz): 0.456, 0.089, 0.082

## CS[C@@H](Cl)O[C@H]1CC[C@@H](C(C)(C)CC[C@H]2CCCCNC2)C1, C18H34ClNOS

Harmonic vibrations (cm^-1): 8, 21, 23, 32, 56, 65, 79, 95, 112, 119, 138, 140, 164, 171, 198, 200, 219, 236, 255, 266, 275, 286, 306, 309, 330, 336, 348, 368, 381, 403, 437, 452, 465, 481, 525, 532, 548, 587, 610, 694, 710, 732, 735, 749, 757, 774, 789, 819, 825, 858, 862, 874, 882, 935, 941, 948, 953, 967, 971, 978, 981, 986, 987, 995, 1000, 1029, 1045, 1049, 1059, 1064, 1086, 1090, 1103, 1120, 1140, 1149, 1159, 1174, 1196, 1203, 1212, 1224, 1226, 1236, 1241, 1264, 1270, 1278, 1288, 1297, 1310, 1316, 1333, 1336, 1345, 1350, 1353, 1357, 1365, 1369, 1372, 1374, 1379, 1385, 1396, 1397, 1399, 1401, 1409, 1417, 1421, 1471, 1475, 1480, 1480, 1488, 1489, 1489, 1493, 1494, 1496, 1498, 1502, 1502, 1506, 1511, 1514, 1519, 2987, 3005, 3008, 3009, 3014, 3015, 3019, 3024, 3024, 3027, 3029, 3045, 3049, 3054, 3058, 3061, 3063, 3064, 3068, 3069, 3076, 3093, 3097, 3098, 3099, 3105, 3108, 3113, 3113, 3116, 3140, 3143, 3154, 3529
Zero-point energy: 13.722 eV
Entropy at 298.15 K (vibrations below 60 cm^-1 counted as 60): 693.7 J/(mol K)
Rotational constants (GHz): 0.285, 0.152, 0.113

## CS[C@@H](Cl)S(=O)(=O)c1cc(NO)ccn1, C7H9ClN2O3S2

Harmonic vibrations (cm^-1): 28, 37, 64, 75, 100, 140, 160, 172, 194, 204, 216, 217, 262, 271, 324, 353, 360, 386, 447, 472, 531, 573, 587, 638, 682, 718, 728, 743, 774, 793, 825, 865, 894, 934, 985, 993, 1001, 1005, 1068, 1097, 1140, 1187, 1198, 1214, 1268, 1300, 1342, 1360, 1389, 1404, 1431, 1470, 1488, 1492, 1508, 1618, 1647, 3062, 3119, 3154, 3177, 3187, 3206, 3240, 3540, 3818
Zero-point energy: 4.580 eV
Entropy at 298.15 K (vibrations below 60 cm^-1 counted as 60): 530.9 J/(mol K)
Rotational constants (GHz): 0.994, 0.236, 0.233

## CSC(F)(F)[C@@H](C(=O)c1nnns1)[C@H]1C[C@@H]1OCF, C9H10F3N3O2S2

Harmonic vibrations (cm^-1): 18, 30, 42, 47, 54, 81, 93, 125, 126, 143, 170, 172, 179, 192, 231, 250, 272, 310, 320, 368, 394, 405, 441, 481, 507, 528, 568, 613, 645, 663, 713, 734, 753, 778, 826, 843, 865, 935, 960, 986, 993, 1001, 1011, 1026, 1040, 1047, 1054, 1084, 1117, 1120, 1146, 1178, 1196, 1204, 1225, 1249, 1253, 1255, 1296, 1318, 1356, 1363, 1378, 1437, 1457, 1459, 1481, 1499, 1503, 1537, 1756, 3058, 3058, 3092, 3150, 3154, 3155, 3157, 3164, 3192, 3250
Zero-point energy: 5.414 eV
Entropy at 298.15 K (vibrations below 60 cm^-1 counted as 60): 600.9 J/(mol K)
Rotational constants (GHz): 0.340, 0.299, 0.192

## CSC(F)(F)[C@@H](C(=O)c1nnns1)[C@H]1C[C@H]1OCF, C9H10F3N3O2S2

Harmonic vibrations (cm^-1): 24, 29, 40, 50, 54, 78, 96, 102, 118, 132, 162, 174, 194, 216, 232, 253, 271, 298, 333, 369, 410, 426, 471, 478, 518, 523, 586, 637, 644, 658, 689, 736, 754, 773, 792, 840, 870, 888, 934, 977, 981, 999, 1003, 1007, 1043, 1052, 1060, 1076, 1093, 1131, 1146, 1173, 1188, 1203, 1217, 1250, 1251, 1257, 1302, 1319, 1354, 1367, 1396, 1437, 1450, 1461, 1479, 1488, 1503, 1535, 1765, 3055, 3057, 3116, 3147, 3148, 3157, 3160, 3165, 3196, 3252
Zero-point energy: 5.410 eV
Entropy at 298.15 K (vibrations below 60 cm^-1 counted as 60): 600.7 J/(mol K)
Rotational constants (GHz): 0.405, 0.287, 0.222